Calculated positions (Å) and forces (eV/Å, ±0.009), a distorted molecule. Atoms in the order of the SMILES, hydrogens last

**C#CCOC(=O)CCC(C)=O**

Energy above the relaxed shape: 5.20 eV

21
positions, forces
C -1.04 0.21 -4.45 5.92 -2.03 5.16
C -0.11 -0.14 -3.66 -3.44 0.88 -3.33
C 0.98 -0.59 -2.70 1.00 5.20 -8.53
O 0.55 -1.15 -1.71 -4.48 -5.31 11.35
C -0.02 -0.42 -0.56 1.07 6.01 -5.09
O -0.11 0.85 -0.65 0.61 -4.90 0.31
C -0.51 -1.22 0.51 -3.53 -0.54 1.20
C -0.77 -0.34 1.77 2.44 5.28 -7.76
C 0.52 0.25 2.26 -18.71 7.13 5.27
C 0.40 1.38 3.14 -0.53 5.86 -1.14
O 1.44 -0.18 2.00 20.94 -9.43 -6.05
H -1.77 0.33 -5.12 -2.22 0.57 -1.98
H 1.71 -1.14 -3.27 0.26 -0.85 -0.17
H 1.43 0.32 -2.51 1.52 2.30 0.69
H 0.25 -1.93 0.68 0.40 -1.49 0.41
H -1.57 -1.67 0.17 2.67 0.57 0.64
H -1.26 -0.79 2.41 -4.36 -4.27 6.11
H -1.38 0.57 1.44 0.55 -1.34 0.36
H 0.01 2.38 2.48 1.29 -2.61 1.26
H 1.27 1.71 3.68 0.50 -0.30 -0.27
H -0.38 1.40 3.81 -1.92 -0.73 1.57